Calculated geometry and vibrations (isolated molecules, Å, at the energy minimum):

C#C[C@@H]1[C@@H](NN)[C@H](S)[C@@]1(F)COCOC(F)(F)F, C9H12F4N2O2S:

30
C9H12F4N2O2S
C -2.9470 -2.3056 -1.6448
C -1.8825 -1.8243 -1.3498
C -0.6069 -1.2547 -0.9689
C 0.5584 -2.1860 -0.5503
N 1.4657 -2.5723 -1.5902
N 2.5992 -3.3068 -1.1237
C 0.9446 -1.1122 0.5101
S 1.6254 -1.5324 2.1126
C -0.4910 -0.5678 0.4122
F -1.3052 -1.2038 1.3291
C -0.7466 0.9078 0.5550
O 0.0663 1.5727 -0.4016
C -0.0962 2.9379 -0.4181
O 0.4991 3.5142 0.7583
C -0.2834 4.3341 1.4711
F -0.6845 5.3966 0.7641
F 0.3968 4.7579 2.5165
F -1.3969 3.7301 1.9086
H -3.8823 -2.7330 -1.9082
H -0.2495 -0.5520 -1.7242
H 0.1727 -3.0794 -0.0585
H 1.8238 -1.7527 -2.0639
H 2.8232 -3.0503 -0.1668
H 2.3441 -4.2848 -1.1251
H 1.6240 -0.3832 0.0648
H 0.6162 -2.3272 2.4870
H -0.4876 1.2177 1.5690
H -1.8043 1.1201 0.3726
H 0.4532 3.3145 -1.2734
H -1.1487 3.2248 -0.4635

Frequencies (harmonic, cm-1): 12, 29, 33, 44, 66, 81, 96, 114, 133, 138, 180, 206, 216, 239, 260, 296, 306, 323, 339, 377, 390, 406, 434, 441, 465, 506, 548, 616, 636, 650, 657, 663, 664, 701, 748, 804, 836, 874, 895, 947, 959, 999, 1008, 1039, 1048, 1064, 1104, 1139, 1159, 1166, 1175, 1183, 1194, 1203, 1223, 1254, 1273, 1279, 1292, 1322, 1324, 1329, 1351, 1360, 1411, 1442, 1472, 1512, 1513, 1528, 1689, 2180, 2706, 3026, 3054, 3067, 3075, 3088, 3091, 3163, 3451, 3464, 3514, 3567
Zero-point energy: 573 kJ/mol
Entropy at 298.15 K (vibrations below 60 cm^-1 counted as 60): 594.8 J/(mol K)
Rotational constants (GHz): 0.597, 0.180, 0.164

C#C[C@@H]1[C@@H](NN)[C@H](S)[C@]1(F)COCOC(F)(F)F, C9H12F4N2O2S:

30
C9H12F4N2O2S
C 1.8963 -1.5518 -1.2382
C 0.7079 -1.3792 -1.1339
C -0.7194 -1.1782 -0.9862
C -1.3546 0.2144 -1.2463
N -1.9672 0.3958 -2.5369
N -1.0223 0.6656 -3.5730
C -2.3283 -0.0790 -0.0911
S -3.0063 1.2258 0.9338
C -1.3440 -1.1420 0.4284
F -1.9389 -2.3270 0.8085
C -0.4295 -0.7700 1.5712
O 0.1501 0.5039 1.3189
C 1.1022 0.8498 2.2570
O 2.3121 0.1074 2.0805
C 3.2517 0.7151 1.3375
F 2.7798 1.1963 0.1880
F 3.8020 1.7498 1.9851
F 4.2044 -0.1601 1.0732
H 2.9452 -1.6938 -1.3266
H -1.2814 -1.9126 -1.5658
H -0.6460 1.0053 -0.9765
H -2.5948 1.1893 -2.5011
H -0.6789 -0.2253 -3.9051
H -0.2212 1.1699 -3.1994
H -3.1866 -0.6145 -0.5004
H -1.8326 1.7919 1.2323
H -1.0205 -0.7356 2.4907
H 0.3471 -1.5325 1.6565
H 0.7758 0.6082 3.2677
H 1.2980 1.9132 2.1511

Frequencies (harmonic, cm-1): 16, 38, 48, 66, 76, 84, 100, 116, 136, 172, 175, 190, 208, 232, 293, 303, 316, 326, 348, 362, 397, 435, 444, 462, 482, 509, 553, 573, 610, 630, 652, 661, 662, 682, 770, 819, 860, 880, 910, 936, 957, 1000, 1010, 1055, 1063, 1076, 1113, 1125, 1137, 1150, 1183, 1192, 1194, 1208, 1236, 1240, 1272, 1280, 1301, 1311, 1318, 1333, 1355, 1361, 1419, 1445, 1465, 1495, 1506, 1527, 1684, 2177, 2716, 3016, 3028, 3072, 3073, 3083, 3092, 3151, 3428, 3458, 3515, 3562
Zero-point energy: 574 kJ/mol
Entropy at 298.15 K (vibrations below 60 cm^-1 counted as 60): 587.8 J/(mol K)
Rotational constants (GHz): 0.538, 0.241, 0.215

CCO[C@@]1([C@@H](O)OC)CC[C@@](Br)(OC)C[C@H]1C, C12H23BrO4:

40
C12H23BrO4
C 3.0189 -1.7046 -0.3525
C 2.1458 -0.5529 -0.7898
O 1.1028 -0.4382 0.1615
C 0.1411 0.5888 -0.0420
C 0.8210 1.9696 -0.1843
O -0.1048 3.0252 -0.1407
O 1.8223 2.1008 0.7759
C 2.6608 3.2162 0.5296
C -0.6676 0.3503 -1.3235
C -1.3441 -1.0117 -1.3335
C -2.2096 -1.2320 -0.1059
Br -3.8083 0.0168 -0.2770
O -2.6812 -2.5151 0.0431
C -3.2920 -3.1098 -1.0921
C -1.4929 -0.8715 1.1771
C -0.8086 0.4945 1.1675
C -0.1315 0.7163 2.5170
H 3.8423 -1.8416 -1.0522
H 2.4405 -2.6259 -0.3104
H 3.4288 -1.5090 0.6362
H 2.7314 0.3691 -0.8266
H 1.7408 -0.7422 -1.7892
H 1.2621 2.0520 -1.1847
H -0.5564 2.9864 0.7072
H 2.1064 4.1520 0.5899
H 3.1202 3.1402 -0.4607
H 3.4369 3.1989 1.2883
H -0.0170 0.4336 -2.1955
H -1.4109 1.1422 -1.4126
H -1.9286 -1.1309 -2.2441
H -0.5865 -1.8012 -1.3067
H -3.7340 -4.0360 -0.7407
H -2.5599 -3.3305 -1.8687
H -4.0716 -2.4602 -1.4917
H -0.7374 -1.6453 1.3295
H -2.2027 -0.9300 2.0011
H -1.5911 1.2447 1.0231
H -0.8474 0.5308 3.3179
H 0.7075 0.0331 2.6344
H 0.2545 1.7269 2.6257

Frequencies (harmonic, cm-1): 35, 46, 80, 84, 95, 108, 114, 127, 147, 167, 180, 200, 205, 232, 237, 256, 274, 288, 303, 306, 329, 335, 346, 367, 367, 404, 458, 475, 526, 537, 549, 599, 609, 699, 754, 808, 828, 881, 900, 930, 946, 967, 994, 1024, 1034, 1043, 1082, 1089, 1117, 1124, 1142, 1155, 1159, 1166, 1178, 1183, 1185, 1186, 1194, 1210, 1227, 1236, 1260, 1293, 1297, 1314, 1319, 1337, 1371, 1385, 1397, 1400, 1404, 1416, 1420, 1433, 1449, 1468, 1474, 1480, 1485, 1491, 1497, 1498, 1500, 1508, 1509, 1514, 1516, 1522, 1528, 3002, 3007, 3010, 3029, 3033, 3037, 3046, 3047, 3051, 3054, 3058, 3091, 3102, 3107, 3110, 3111, 3122, 3127, 3134, 3139, 3150, 3158, 3814
Zero-point energy: 914 kJ/mol
Entropy at 298.15 K (vibrations below 60 cm^-1 counted as 60): 600.4 J/(mol K)
Rotational constants (GHz): 0.590, 0.241, 0.202

CCO[C@@]1([C@@H](O)OC)CC[C@](Br)(OC)C[C@H]1C, C12H23BrO4:

40
C12H23BrO4
C -3.4314 -0.5266 1.5130
C -2.2653 0.3790 1.1997
O -1.3853 -0.3619 0.3648
C -0.2263 0.2961 -0.1127
C -0.5769 1.5038 -1.0114
O -1.7608 1.2256 -1.7136
O -0.7051 2.6548 -0.2204
C -0.8748 3.8289 -0.9840
C 0.6836 0.7542 1.0338
C 1.0962 -0.4114 1.9281
C 1.7964 -1.4697 1.1068
Br 2.1107 -3.0610 2.3027
O 3.0176 -0.9456 0.7260
C 3.7987 -1.7233 -0.1662
C 0.9233 -1.9413 -0.0391
C 0.5239 -0.7697 -0.9435
C -0.2588 -1.3094 -2.1360
H -3.9407 -0.8125 0.5948
H -4.1414 -0.0167 2.1629
H -3.0888 -1.4306 2.0141
H -1.7553 0.6783 2.1204
H -2.5981 1.2820 0.6885
H 0.2467 1.6672 -1.7224
H -1.7687 1.7445 -2.5195
H -0.0824 3.9236 -1.7346
H -1.8472 3.8490 -1.4809
H -0.8154 4.6673 -0.2972
H 1.5700 1.2265 0.6070
H 0.1831 1.5143 1.6275
H 0.2188 -0.8575 2.3940
H 1.7693 -0.0723 2.7139
H 3.3733 -1.7301 -1.1709
H 3.8947 -2.7463 0.1993
H 4.7767 -1.2541 -0.1942
H 1.4353 -2.7078 -0.6201
H 0.0256 -2.3954 0.3767
H 1.4395 -0.2888 -1.3039
H -0.4204 -0.5534 -2.8999
H 0.2921 -2.1348 -2.5881
H -1.2322 -1.6749 -1.8153

Frequencies (harmonic, cm-1): 29, 54, 70, 88, 105, 113, 119, 134, 146, 172, 186, 194, 209, 210, 228, 250, 272, 281, 298, 306, 308, 331, 354, 359, 394, 426, 436, 469, 486, 539, 581, 615, 659, 738, 809, 814, 822, 834, 899, 916, 948, 966, 990, 1005, 1026, 1037, 1060, 1097, 1108, 1130, 1138, 1143, 1154, 1156, 1175, 1181, 1182, 1187, 1189, 1205, 1219, 1227, 1243, 1286, 1305, 1309, 1317, 1332, 1367, 1380, 1385, 1393, 1394, 1403, 1415, 1435, 1448, 1472, 1476, 1477, 1490, 1491, 1496, 1500, 1501, 1507, 1508, 1509, 1518, 1525, 1532, 2956, 2995, 3017, 3022, 3027, 3044, 3046, 3064, 3064, 3071, 3073, 3088, 3099, 3118, 3124, 3126, 3126, 3131, 3133, 3142, 3145, 3152, 3851
Zero-point energy: 914 kJ/mol
Entropy at 298.15 K (vibrations below 60 cm^-1 counted as 60): 600.7 J/(mol K)
Rotational constants (GHz): 0.618, 0.211, 0.192

OC[C@H]1CC[C@@H](CO)CC1, C8H16O2:

26
C8H16O2
O 3.2893 0.5237 1.5785
C 1.9262 0.2869 1.9001
C 0.9716 0.6262 0.7690
C 1.2660 -0.1897 -0.4852
C 0.2948 0.1546 -1.6116
C -1.1692 -0.0143 -1.1977
C -1.5389 -1.4879 -1.0794
O -2.9087 -1.6922 -0.7650
C -1.4557 0.7624 0.0889
C -0.4755 0.4198 1.2073
H 3.4020 1.4664 1.4455
H 1.6424 0.8374 2.8031
H 1.8609 -0.7776 2.1289
H 1.1016 1.6900 0.5241
H 2.2933 -0.0188 -0.8061
H 1.1935 -1.2524 -0.2337
H 0.4546 1.1957 -1.9054
H 0.5069 -0.4551 -2.4929
H -1.7975 0.4022 -1.9938
H -0.9869 -1.9709 -0.2756
H -1.2763 -2.0011 -2.0104
H -3.4339 -1.3172 -1.4743
H -1.3799 1.8317 -0.1279
H -2.4787 0.5701 0.4121
H -0.6924 1.0317 2.0856
H -0.6097 -0.6215 1.5157

Frequencies (harmonic, cm-1): 62, 91, 136, 175, 204, 236, 268, 275, 292, 341, 396, 428, 436, 507, 532, 630, 794, 804, 823, 904, 933, 950, 967, 982, 996, 1059, 1063, 1083, 1106, 1116, 1123, 1125, 1171, 1183, 1216, 1234, 1294, 1296, 1321, 1325, 1347, 1370, 1374, 1387, 1391, 1398, 1402, 1416, 1422, 1430, 1486, 1493, 1496, 1508, 1514, 1523, 2970, 2995, 3008, 3010, 3020, 3024, 3024, 3029, 3066, 3067, 3083, 3091, 3092, 3110, 3840, 3843
Zero-point energy: 623 kJ/mol
Entropy at 298.15 K (vibrations below 60 cm^-1 counted as 60): 420.1 J/(mol K)
Rotational constants (GHz): 2.712, 0.690, 0.645

COCC(=O)CC(=O)OC(F)(F)F, C6H7F3O4:

20
C6H7F3O4
C 0.4700 -1.7664 1.4482
O -0.1286 -1.3893 0.2224
C 0.7330 -1.5864 -0.8716
C 0.2579 -0.7304 -2.0267
O 0.5696 -0.9748 -3.1647
C -0.6332 0.4460 -1.6666
C -0.1005 1.1803 -0.4723
O 1.0486 1.3713 -0.2190
O -1.1445 1.6592 0.2962
C -0.8364 2.3419 1.4426
F -0.1493 3.4440 1.2000
F -1.9847 2.6753 2.0029
F -0.1540 1.5919 2.2941
H -0.2604 -1.5861 2.2304
H 0.7418 -2.8242 1.4409
H 1.3624 -1.1646 1.6373
H 1.7527 -1.2639 -0.6311
H 0.7631 -2.6309 -1.1897
H -0.6698 1.1224 -2.5189
H -1.6377 0.0849 -1.4543

Frequencies (harmonic, cm-1): 30, 38, 64, 73, 107, 116, 158, 186, 209, 256, 275, 349, 384, 433, 474, 501, 508, 560, 587, 639, 676, 781, 811, 878, 919, 975, 1009, 1032, 1132, 1173, 1189, 1201, 1232, 1237, 1248, 1263, 1273, 1294, 1359, 1392, 1446, 1474, 1494, 1502, 1515, 1796, 1850, 3007, 3012, 3069, 3078, 3082, 3143, 3153
Zero-point energy: 363 kJ/mol
Entropy at 298.15 K (vibrations below 60 cm^-1 counted as 60): 482.5 J/(mol K)
Rotational constants (GHz): 1.404, 0.504, 0.427